Geometry (calculated, gas phase, Å, at the energy minimum)

33
C9H21NOSi
C -2.46 -1.73 1.28
H 1.79 -0.23 -0.10
Si -0.61 -1.46 1.30
C -0.24 0.20 0.46
C -0.70 1.34 -1.57
H 0.97 2.68 0.19
H 1.34 -2.71 0.41
H 1.11 -1.26 3.09
H 3.31 2.32 0.32
N 2.84 2.25 -0.57
C 1.44 1.87 -0.37
H -0.21 -2.30 3.60
H -2.72 -2.68 1.74
H 1.26 1.01 -2.33
H 3.32 1.53 -1.10
C 1.24 0.57 0.40
H 0.81 2.71 -2.24
H -0.77 0.99 1.01
H -2.98 -0.94 1.83
H -0.04 -2.81 -0.69
C -1.39 1.12 -2.90
C 0.75 1.76 -1.72
H -0.87 0.35 -3.46
H 0.01 -3.80 0.78
O -0.80 0.11 -0.85
C 0.25 -2.82 0.36
H -1.24 2.10 -0.99
H -2.83 -1.73 0.26
H -2.42 0.81 -2.75
C 0.02 -1.38 3.06
H 1.64 0.66 1.41
H -0.42 -0.56 3.61
H -1.38 2.04 -3.48
SMILES: C[C@@H]1C[C@H](N)C[C@H]([Si](C)(C)C)O1

27
C10H14ClNO
H -0.95 -0.51 -0.88
C 1.44 0.48 -1.35
O -2.80 0.44 1.76
H 1.68 -1.41 1.44
H 1.54 1.29 1.78
C -1.71 -0.61 -0.11
H 0.63 2.09 0.51
C 1.74 -1.13 0.40
H 1.98 -0.16 -3.33
C 1.91 -0.44 -2.28
C -1.75 0.61 0.81
H 1.13 1.47 -1.68
H -0.74 1.40 2.47
H -2.03 2.60 0.62
C 2.21 -2.05 -0.53
C 2.29 -1.71 -1.88
C -0.50 0.69 1.68
C 1.34 0.15 -0.00
H -1.56 -1.51 0.47
C 0.80 1.13 1.00
H 2.51 -3.04 -0.20
H -0.37 -0.27 2.18
Cl -3.28 -0.80 -0.97
H 2.66 -2.43 -2.60
H -3.60 0.21 1.27
H -2.69 1.73 -0.59
N -1.88 1.80 0.01
SMILES: N[C@@](O)(CCl)CCc1ccccc1

20
C6H10O2S2
H 0.53 -0.65 -1.67
H 0.87 0.18 -3.22
C 1.83 2.12 0.71
H -2.46 -2.39 -0.28
O 1.32 2.79 -2.00
C -1.15 -0.05 0.56
C 0.82 1.43 0.20
H 2.37 2.82 0.09
H -2.47 -3.37 1.21
H -1.65 0.17 -0.38
S 0.40 1.74 -1.52
H -0.91 -2.83 0.51
C -0.00 0.50 0.97
S -2.03 -1.10 1.69
O -1.15 -1.34 2.85
C -1.96 -2.58 0.66
H 0.35 0.23 1.96
C 1.05 0.18 -2.15
H 2.12 2.00 1.75
H 2.11 0.16 -1.94
SMILES: C=C(/C=C/[S@@](C)=O)[S@](C)=O

20
C6H10O2S2
H 0.65 1.69 1.15
S -2.08 1.36 -1.33
H -0.30 -2.26 1.22
O 2.05 -2.36 -0.12
O -1.76 2.74 -1.76
H -2.11 -0.73 0.72
C -1.08 -0.41 0.54
H 3.30 -0.87 2.02
H 1.93 -1.85 2.61
H 1.80 -0.06 2.57
C -0.90 0.92 -0.04
C -0.03 1.85 0.33
H -0.36 0.56 -2.75
S 1.61 -1.05 0.39
H -0.02 2.80 -0.19
H -1.45 -0.77 -2.22
C -1.39 0.26 -2.57
H -1.99 0.39 -3.47
C 2.21 -0.94 2.08
C -0.10 -1.28 0.82
SMILES: C=C(/C=C\[S@@](C)=O)[S@](C)=O